**Geometry and vibrations, computed (gas phase, Å, at the energy minimum)**

C[S@@](=O)[C@H]1CC[C@H](C#N)CC1, C8H13NOS:

24
C8H13NOS
N -0.130 -0.229 4.610
H -1.146 1.401 1.697
H -0.632 -1.598 1.829
H 0.095 1.491 -0.684
C 0.907 -0.459 -0.170
C -0.181 0.433 -0.750
H -2.274 0.873 -0.459
H 1.910 -0.034 -2.739
C -0.338 -0.562 2.019
H 1.765 -0.977 1.742
O -0.547 -1.372 -2.671
H 0.669 -1.494 -0.426
H -1.847 -0.823 -0.285
C -0.226 -0.396 3.469
H 1.308 1.652 -2.917
C 1.011 -0.298 1.344
C 1.134 0.603 -3.155
C -1.521 0.195 -0.057
H 1.090 0.470 -4.233
C -1.413 0.370 1.452
H 1.876 -0.230 -0.613
S -0.469 0.103 -2.521
H 1.329 0.718 1.594
H -2.372 0.163 1.926

Vibrational wavenumbers, cm⁻¹: 46, 60, 122, 149, 188, 217, 226, 246, 262, 321, 353, 399, 440, 467, 502, 539, 554, 702, 733, 802, 815, 895, 915, 943, 948, 957, 998, 1044, 1063, 1074, 1104, 1120, 1124, 1169, 1210, 1245, 1281, 1307, 1314, 1329, 1337, 1343, 1374, 1380, 1395, 1410, 1453, 1480, 1491, 1495, 1502, 1510, 2291, 3028, 3033, 3035, 3039, 3046, 3048, 3049, 3090, 3096, 3100, 3104, 3153, 3163
Zero-point energy: 126.7 kcal/mol
Entropy at 298.15 K (vibrations below 60 cm^-1 counted as 60): 441.8 J/(mol K)
Rotational constants (GHz): 2.675, 0.462, 0.435

C[S@@](=O)[C@H]1CC[C@@H](C(=O)O)CC1, C8H14O3S:

26
C8H14O3S
H -1.450 3.824 -0.624
H 1.239 1.243 1.498
C -1.169 2.793 -0.420
H 1.022 -1.161 2.184
H -0.388 0.640 1.193
C 0.661 0.542 0.897
C -1.103 -1.992 0.731
C 0.401 -1.501 -1.215
H 1.873 0.782 -0.844
H 2.176 -0.982 0.870
C 0.814 0.880 -0.578
H -0.231 -2.166 -1.802
C 1.119 -0.894 1.134
H -1.233 2.601 0.648
H 0.756 -2.878 0.405
H 1.431 -1.645 -1.550
C -0.008 -0.048 -1.462
H -2.118 -2.418 2.238
H -1.807 2.118 -0.986
H -1.068 0.058 -1.233
O -1.177 -2.350 2.031
H 0.131 0.204 -2.515
C 0.329 -1.882 0.262
O -2.089 -1.809 0.063
S 0.539 2.638 -0.953
O 1.349 3.404 0.029

Vibrational wavenumbers, cm⁻¹: 37, 46, 58, 143, 182, 188, 212, 244, 286, 313, 331, 365, 411, 428, 457, 485, 548, 587, 661, 683, 736, 765, 808, 852, 865, 919, 927, 946, 954, 964, 1027, 1055, 1094, 1104, 1113, 1122, 1148, 1200, 1208, 1226, 1284, 1305, 1319, 1326, 1333, 1334, 1370, 1379, 1386, 1394, 1425, 1456, 1477, 1484, 1497, 1500, 1510, 1806, 3013, 3031, 3038, 3043, 3049, 3052, 3054, 3100, 3104, 3108, 3112, 3157, 3161, 3770
Zero-point energy: 137.4 kcal/mol
Entropy at 298.15 K (vibrations below 60 cm^-1 counted as 60): 460.5 J/(mol K)
Rotational constants (GHz): 1.568, 0.468, 0.461